Conformers, computed (isolated molecules, atoms numbered as in the SMILES, hydrogens last, from a machine-learned potential, ±0.4 kJ/mol)

CC(=O)N(C)[C@@]1(OC(F)(F)F)[C@@H](P(C)C)c2cnncc2[C@@H]1C

conformer	shape	energy above the lowest (kJ/mol)
1	C1-C2-N4-C5 -1°; C2-N4-C6-O7 124°; N4-C6-O7-C8 -41°; C6-O7-C8-F9 104°; C6-C12-P13-C14 71°	0.0
2	C1-C2-N4-C5 -3°; C2-N4-C6-O7 117°; N4-C6-O7-C8 155°; C6-O7-C8-F9 -64°; C6-C12-P13-C14 170°	2.9
3	C1-C2-N4-C5 -6°; C2-N4-C6-O7 -70°; N4-C6-O7-C8 153°; C6-O7-C8-F9 -61°; C6-C12-P13-C14 -169°	10.2
4	C1-C2-N4-C5 23°; C2-N4-C6-O7 169°; N4-C6-O7-C8 148°; C6-O7-C8-F9 42°; C6-C12-P13-C14 110°	13.1

CC(=O)N(C)[C@@]1(OC(F)(F)F)[C@H](C)c2cnncc2[C@@H]1P(C)C

conformer	shape	energy above the lowest (kJ/mol)
1	C1-C2-N4-C5 -1°; C2-N4-C6-O7 60°; N4-C6-O7-C8 47°; C6-O7-C8-F9 -84°; C19-C20-P21-C22 61°	0.0
2	C1-C2-N4-C5 4°; C2-N4-C6-O7 -58°; N4-C6-O7-C8 -51°; C6-O7-C8-F9 80°; C19-C20-P21-C22 -6°	13.4
3	C1-C2-N4-C5 176°; C2-N4-C6-O7 61°; N4-C6-O7-C8 46°; C6-O7-C8-F9 37°; C19-C20-P21-C22 -8°	20.8
4	C1-C2-N4-C5 13°; C2-N4-C6-O7 -178°; N4-C6-O7-C8 -92°; C6-O7-C8-F9 163°; C19-C20-P21-C22 77°	30.0

N#Cc1ccc(O)cc1Nc1ccccc1

conformer	shape	energy above the lowest (kJ/mol)
1	C5-C6-O7-H19 -1°; C8-C9-N10-C11 7°; C9-N10-C11-C12 44°	0.0
2	C5-C6-O7-H19 179°; C8-C9-N10-C11 -5°; C9-N10-C11-C12 -47°	0.1
3	C5-C6-O7-H19 0°; C8-C9-N10-C11 130°; C9-N10-C11-C12 -13°	15.6